Computed molecules in contact (isolated molecules, best geometry found, against the relaxed molecules far apart, ±0.1 kcal/mol):

pair: interaction energy (kcal/mol) | closest contact
C=CC(C)=S with phenol, Oc1ccccc1: -7.0 | H···H 2.27 Å
C=CBr with pyridine, c1ccncc1: -3.5 | H···C 2.77 Å
C=C(C)/C=C/Cl with acetamide, CC(N)=O: -5.2 | H···O 2.44 Å